## Computed isomers (isolated molecules, 298.15 K)

### C9H12OSi (±0.009 eV)

isomer: relative enthalpy (eV)
[SiH3][C@@H]1C[C@H]1Oc1ccccc1: 0.003
[SiH3][C@@H]1C[C@@H]1Oc1ccccc1: 0.000

### C7H7NO2 (±0.02 eV)

C#CC[C@@](O)(C#N)CC=O: 1.324
C#C[C@@](O)(C#N)CC(C)=O: 1.303
CC#CC[C@@](O)(C#N)C=O: 1.296
C#CC[C@@](O)(C#N)C(C)=O: 1.117
C[C@@](O)(C#N)c1ccco1: 0.000

### C11H11ClN2O2 (±0.011 eV)

C=C[C@@H](N/C=C\c1ccc(Cl)cc1)[N+](=O)[O-]: 0.019
C=C[C@@H](N/C=C/c1ccc(Cl)cc1)[N+](=O)[O-]: 0.000

### C6H12N2O2 (±0.02 eV)

CN(CC1CCC1)[N+](=O)[O-]: 4.120
C=CCCCCN[N+](=O)[O-]: 3.785
NC[C@@H]1CCC[C@@H]1[N+](=O)[O-]: 2.511
COC(=O)[C@@H]1CCN(N)C1: 1.006
CC(C)C/C(=N\O)C(N)=O: 0.734
C=CCNC(=O)[C@@H](N)OC: 0.715
COCN(C)/C=C/C(N)=O: 0.563
CN(C)CC(=O)NCC=O: 0.402
CN(CCN)C(=O)CC=O: 0.314
CC(=O)OC/N=C/N(C)C: 0.297
N#CCC[C@@](N)(O)CCO: 0.136
CC(=O)CN(C)C(=O)CN: 0.000

### C15H17NO2 (±0.03 eV)

Cc1cccc(C#C[C@@H]2CCC[C@H]([N+](=O)[O-])C2)c1: 3.555
c1ccc(OC[C@@H]2CCc3conc3CC2)cc1: 1.492
O=C(NC1CCCCC1)c1cccc2cocc12: 0.000

### C5H7ClO2S (±0.008 eV)

O=C1OC[C@@H](CCl)[C@H]1S: 0.022
O=C1OC[C@@H](CCl)[C@@H]1S: 0.000